## Conformers, calculated (isolated molecules, atoms numbered as in the SMILES, hydrogens last, from a machine-learned potential, ±0.4 kJ/mol)

### CC[C@H]1N[C@H]1c1ccc(C#N)cc1

conformer	shape	ΔE (kJ/mol)
1	C1-C2-C3-N4 -156°; N4-C5-C6-C7 177°	0.0
2	C1-C2-C3-N4 79°; N4-C5-C6-C7 176°	0.9
3	C1-C2-C3-N4 -161°; N4-C5-C6-C7 -8°	12.3

### CC[C@H]1N[C@@H]1c1ccc(C#N)cc1

conformer	shape	ΔE (kJ/mol)
1	C1-C2-C3-N4 -161°; N4-C5-C6-C7 -13°	0.0
2	C1-C2-C3-N4 77°; N4-C5-C6-C7 168°	0.5
3	C1-C2-C3-N4 -47°; N4-C5-C6-C7 167°	4.6
4	C1-C2-C3-N4 -157°; N4-C5-C6-C7 -124°	10.3
5	C1-C2-C3-N4 -45°; N4-C5-C6-C7 -114°	13.3

### CC[C@H]1N[C@@H]1c1ccc(F)cc1

conformer	shape	ΔE (kJ/mol)
1	C1-C2-C3-N4 -162°; N4-C5-C6-C7 167°	0.0
2	C1-C2-C3-N4 -48°; N4-C5-C6-C7 -16°	4.8
3	C1-C2-C3-N4 79°; N4-C5-C6-C7 -121°	6.6

### CC[C@H]1N[C@H]1c1ccc(N)cc1

conformer	shape	ΔE (kJ/mol)
1	C1-C2-C3-N4 -156°; N4-C5-C6-C7 177°; C8-C9-N10-H23 155°	0.0
2	C1-C2-C3-N4 79°; N4-C5-C6-C7 177°; C8-C9-N10-H23 156°	1.1
3	C1-C2-C3-N4 -164°; N4-C5-C6-C7 162°; C8-C9-N10-H23 -27°	9.2
4	C1-C2-C3-N4 76°; N4-C5-C6-C7 149°; C8-C9-N10-H23 -156°	10.5

### CC[C@H]1N[C@H]1c1ccc(OC)cc1

conformer	shape	ΔE (kJ/mol)
1	C1-C2-C3-N4 -156°; N4-C5-C6-C7 176°; C8-C9-O10-C11 179°	0.0
2	C1-C2-C3-N4 -156°; N4-C5-C6-C7 -3°; C8-C9-O10-C11 179°	0.7
3	C1-C2-C3-N4 77°; N4-C5-C6-C7 -5°; C8-C9-O10-C11 0°	1.1
4	C1-C2-C3-N4 -163°; N4-C5-C6-C7 -19°; C8-C9-O10-C11 0°	9.3
5	C1-C2-C3-N4 -164°; N4-C5-C6-C7 -19°; C8-C9-O10-C11 179°	10.1

### CC[C@H]1N[C@@H]1c1ccc(OC)cc1

conformer	shape	ΔE (kJ/mol)
1	C1-C2-C3-N4 78°; N4-C5-C6-C7 -121°; C8-C9-O10-C11 -1°	0.0
2	C1-C2-C3-N4 -157°; N4-C5-C6-C7 74°; C8-C9-O10-C11 180°	0.1
3	C1-C2-C3-N4 79°; N4-C5-C6-C7 -121°; C8-C9-O10-C11 -180°	0.1
4	C1-C2-C3-N4 -156°; N4-C5-C6-C7 -124°; C8-C9-O10-C11 0°	0.5
5	C1-C2-C3-N4 -157°; N4-C5-C6-C7 -123°; C8-C9-O10-C11 -180°	0.5